**Electron affinities of radicals (calculated, isolated molecules, 298.15 K, from a machine-learned potential, ±0.02 eV)**

radical	anion	electron affinity (eV)
O=C([C]1CC1)c1ccccc1	O=C(c1ccccc1)[C-]1CC1	1.963
[NH]CCCCCCC(N)=O	[NH-]CCCCCCC(N)=O	0.907
NCCCCC[CH]C(N)=O	NCCCCC[CH-]C(N)=O	1.669
[NH]C(=O)CCCCCCN	[NH-]C(=O)CCCCCCN	3.043
C=CC1=Nc2ccc(C=O)cc2[N]1	C=Cc1nc2ccc(C=O)cc2[n-]1	3.585
C=CC(F)OC(=O)[CH]CN	C=CC(F)OC(=O)[CH-]CN	2.245
C=CC(F)OC(=O)CC[NH]	C=CC(F)OC(=O)CC[NH-]	1.335
[CH2]C(=O)Nc1cc2cccc(S)c2[nH]1	[CH2-]C(=O)Nc1cc2cccc(S)c2[nH]1	2.443
CC(=O)[N]c1cc2cccc(S)c2[nH]1	CC(=O)[N-]c1cc2cccc(S)c2[nH]1	2.774
CC(=O)Nc1cc2cccc([S])c2[nH]1	CC(=O)Nc1cc2cccc([S-])c2[nH]1	2.379
CC(=O)NC1=Cc2cccc(S)c2[N]1	CC(=O)Nc1cc2cccc(S)c2[n-]1	2.761
CN(C)[C]1CC(Cl)OC1=O	CN(C)[C-]1CC(Cl)OC1=O	1.595